Calculated effects of one substituent (isolated molecules, 298.15 K, machine-learned potential, ±2 kJ/mol)

Bond dissociation enthalpy

| substituent | molecule | product | bond dissociation enthalpy (kJ/mol) |
| --- | --- | --- | --- |
| 4-cyanophenyl | N#Cc1ccc(NC(=S)NCF)cc1 | N#Cc1ccc(NC(=S)[N]CF)cc1 + [H] | 409.1 |
| formyl | O=CNC(=S)NCF | O=CNC(=S)[N]CF + [H] | 413.1 |
| vinyl | C=CNC(=S)NCF | C=CNC(=S)[N]CF + [H] | 415.1 |
| dimethylamino | CN(C)NC(=S)NCF | CN(C)NC(=S)[N]CF + [H] | 416.5 |
| H | NC(=S)NCF | NC(=S)[N]CF + [H] | 416.7 |
| propargyl | C#CCNC(=S)NCF | C#CCNC(=S)[N]CF + [H] | 418.2 |
| ethyl | CCNC(=S)NCF | CCNC(=S)[N]CF + [H] | 418.6 |

| substituent | molecule | product | bond dissociation enthalpy (kJ/mol) |
| --- | --- | --- | --- |
| aminomethyl | COC(=O)c1ccc(CN)o1 | COC(=O)c1c[c]c(CN)o1 + [H] | 502.2 |
| ethyl | CCc1ccc(C(=O)OC)o1 | CCc1[c]cc(C(=O)OC)o1 + [H] | 502.4 |
| methyl | COC(=O)c1ccc(C)o1 | COC(=O)c1c[c]c(C)o1 + [H] | 502.4 |
| H | 2-methoxycarbonylfuran, COC(=O)c1ccco1 | COC(=O)c1c[c]co1 + [H] | 503.3 |
| cyclopropyl | COC(=O)c1ccc(C2CC2)o1 | COC(=O)c1c[c]c(C2CC2)o1 + [H] | 503.5 |
| dimethylamino | COC(=O)c1ccc(N(C)C)o1 | COC(=O)c1c[c]c(N(C)C)o1 + [H] | 503.9 |
| mercapto | COC(=O)c1ccc(S)o1 | COC(=O)c1c[c]c(S)o1 + [H] | 504.2 |
| amino | COC(=O)c1ccc(N)o1 | COC(=O)c1c[c]c(N)o1 + [H] | 505.6 |
| methoxy | COC(=O)c1ccc(OC)o1 | COC(=O)c1c[c]c(OC)o1 + [H] | 506.3 |
| trifluoromethyl | COC(=O)c1ccc(C(F)(F)F)o1 | COC(=O)c1c[c]c(C(F)(F)F)o1 + [H] | 508.2 |
| chloro | COC(=O)c1ccc(Cl)o1 | COC(=O)c1c[c]c(Cl)o1 + [H] | 508.6 |
| acetamido | COC(=O)c1ccc(NC(C)=O)o1 | COC(=O)c1c[c]c(NC(C)=O)o1 + [H] | 509.6 |
| hydroxy | COC(=O)c1ccc(O)o1 | COC(=O)c1c[c]c(O)o1 + [H] | 509.8 |
| nitro | COC(=O)c1ccc([N+](=O)[O-])o1 | COC(=O)c1c[c]c([N+](=O)[O-])o1 + [H] | 512.1 |

Hydrogenation of the C#C bond to C=C with [H][H]

| substituent | molecule | product | reaction enthalpy (kJ/mol) |
| --- | --- | --- | --- |
| chloro | CSCC#CCCl | CSCC=CCCl | -183.6 |
| nitro | CSCC#CC[N+](=O)[O-] | CSCC=CC[N+](=O)[O-] | -183.5 |
| bromo | CSCC#CCBr | CSCC=CCBr | -183.0 |
| fluoro | CSCC#CCF | CSCC=CCF | -182.3 |
| mercapto | CSCC#CCS | CSCC=CCS | -179.0 |
| hydroxy | CSCC#CCO | CSCC=CCO | -178.1 |
| carboxy | CSCC#CCC(=O)O | CSCC=CCC(=O)O | -177.6 |
| phenyl | CSCC#CCc1ccccc1 | CSCC=CCc1ccccc1 | -177.3 |
| methoxycarbonyl | COC(=O)CC#CCSC | COC(=O)CC=CCSC | -177.1 |
| methylthio | CSCC#CCSC | CSCC=CCSC | -176.7 |
| formyl | CSCC#CCC=O | CSCC=CCC=O | -176.6 |
| acetyl | CSCC#CCC(C)=O | CSCC=CCC(C)=O | -174.1 |
| amino | CSCC#CCN | CSCC=CCN | -173.5 |
| cyclopropyl | CSCC#CCC1CC1 | CSCC=CCC1CC1 | -169.9 |
| ethyl | CCCC#CCSC | CCCC=CCSC | -168.0 |
| benzyl | CSCC#CCCc1ccccc1 | CSCC=CCCc1ccccc1 | -167.5 |
| isopropyl | CSCC#CCC(C)C | CSCC=CCC(C)C | -167.2 |
| carbamoyl | CSCC#CCC(N)=O | CSCC=CCC(N)=O | -164.9 |
| tert-butyl | CSCC#CCC(C)(C)C | CSCC=CCC(C)(C)C | -164.5 |
| hydroxymethyl | CSCC#CCCO | CSCC=CCCO | -164.1 |